Bonds broken and formed (calculated, isolated molecules, 298.15 K, bond dissociation enthalpies in kJ/mol, ±2 kJ/mol):

[N-]=[N+]=CC(=O)CCC(=O)O + O -> O=C(O)CO + CC(=O)C=[N+]=[N-]
Broken: C-C in [N-]=[N+]=CC(=O)CCC(=O)O 344.4, O-H in O 496.4
Formed: C-O in O=C(O)CO 379.1, C-H in CC(=O)C=[N+]=[N-] 401.6
ΔH = 840.8 - 780.7 = 60.1 kJ/mol

CS(=O)C=C=CCC(N)=O + CCl -> CCC(N)=O + CS(=O)C=C=CCl
Broken: C-C in CS(=O)C=C=CCC(N)=O 342.1, C-Cl in CCl 349.7
Formed: C-C in CCC(N)=O 362.3, C-Cl in CS(=O)C=C=CCl 292.3
ΔH = 691.8 - 654.6 = 37.2 kJ/mol

Nc1ccc(-c2ccc(Cl)s2)cc1 + OO -> Oc1ccc(Cl)s1 + Nc1ccc(O)cc1
Broken: C-C in Nc1ccc(-c2ccc(Cl)s2)cc1 521.8, O-O in OO 209.5
Formed: C-O in Oc1ccc(Cl)s1 461.6, C-O in Nc1ccc(O)cc1 462.2
ΔH = 731.3 - 923.8 = -192.5 kJ/mol

COC1CC1 + Br -> COC1CC1Br + [H][H]
Broken: C-H in COC1CC1 455.2, Br-H in Br 364.7
Formed: C-Br in COC1CC1Br 325.4, H-H in [H][H] 435.4
ΔH = 819.9 - 760.8 = 59.1 kJ/mol